## Computed geometry of C#C/C=C/OCCOC, C7H10O2 (gas phase, Å, at the energy minimum)

19
C7H10O2
C -0.0790 1.1390 1.7568
H -1.9317 -1.7470 -3.3222
C 1.9341 1.2657 4.6365
O -0.6511 0.8763 0.5685
H -1.8672 -0.5267 -1.2478
C -0.0236 -0.1157 -0.2290
C 1.0200 0.5637 2.2716
C -0.9084 -1.4059 -3.5033
H -0.3714 -2.1639 -4.0649
H 2.3029 1.5505 5.5898
H -0.9443 -0.4812 -4.0865
H -0.6199 1.9043 2.2940
O -0.2172 -1.2125 -2.2902
H 1.0003 0.1817 -0.4655
C -0.8394 -0.2367 -1.4921
H 0.0003 -1.0695 0.3021
C 1.5053 0.9514 3.5518
H -0.8730 0.7290 -2.0084
H 1.5634 -0.2023 1.7389

Rotational constants (GHz): 8.416, 0.488, 0.465